## Bonds broken and formed (calculated, isolated molecules, 298.15 K, bond dissociation enthalpies in kcal/mol, machine-learned potential, ±0.5 kcal/mol)

FCCOCF + ammonia (N) → NCOCF + fluoromethane (CF); broken C-C in FCCOCF 89.9, N-H in ammonia (N) 107.2; formed C-N in NCOCF 90.2, C-H in fluoromethane (CF) 101.0; ΔH 197.1 - 191.2 = 5.9 kcal/mol

CC(C)(C)C=CC(O)c1ccco1 + chloromethane (CCl) → CC=CC(O)c1ccco1 + CC(C)(C)Cl; broken C-C in CC(C)(C)C=CC(O)c1ccco1 98.9, C-Cl in chloromethane (CCl) 83.6; formed C-C in CC=CC(O)c1ccco1 102.3, C-Cl in CC(C)(C)Cl 85.4; ΔH 182.5 - 187.7 = -5.2 kcal/mol

C=Cc1ccc(Br)[nH]1 + chlorine (ClCl) → C=Cc1[nH]c(Br)cc1Cl + hydrogen chloride (Cl); broken C-H in C=Cc1ccc(Br)[nH]1 119.5, Cl-Cl in chlorine (ClCl) 57.8; formed C-Cl in C=Cc1[nH]c(Br)cc1Cl 101.6, H-Cl in hydrogen chloride (Cl) 103.0; ΔH 177.3 - 204.6 = -27.3 kcal/mol

FC(F)(F)c1cnc(Cl)cn1 + chloromethane (CCl) → CC(F)(F)F + Clc1cnc(Cl)cn1; broken C-C in FC(F)(F)c1cnc(Cl)cn1 103.9, C-Cl in chloromethane (CCl) 83.6; formed C-C in CC(F)(F)F 102.9, C-Cl in Clc1cnc(Cl)cn1 92.8; ΔH 187.5 - 195.7 = -8.2 kcal/mol

C=Cc1cc(O)on1 + ammonia (N) → Nc1cc(O)on1 + ethylene (C=C); broken C-C in C=Cc1cc(O)on1 121.1, N-H in ammonia (N) 107.2; formed C-N in Nc1cc(O)on1 109.9, C-H in ethylene (C=C) 110.5; ΔH 228.3 - 220.4 = 7.9 kcal/mol